Bond lengths and angles, computed (isolated molecules, atoms numbered as in the SMILES, hydrogens last):

C#CC[C@@H](O)CC(=C)C

bond: length (Å)
C1#C2: 1.205
C2-C3: 1.460
C3-C4: 1.524
C4-O5: 1.416
C4-C6: 1.527
C6-C7: 1.502
C7=C8: 1.337
C7-C9: 1.500
C1-H10: 1.061
C3-H11: 1.090
C3-H12: 1.091
C4-H13: 1.096
O5-H14: 0.963
C6-H15: 1.092
C6-H16: 1.092
C8-H17: 1.082
C8-H18: 1.082
C9-H19: 1.088
C9-H20: 1.091
C9-H21: 1.091

angle: value (degrees)
C1-C2-C3: 178.5
C2-C3-C4: 112.3
C3-C4-O5: 105.8
C3-C4-C6: 112.0
O5-C4-C6: 111.1
C4-C6-C7: 111.4
C6-C7-C8: 121.3
C6-C7-C9: 116.6
C8-C7-C9: 122.1

CC(=O)O[C@@H]1CC[C@@H](N(C)C)[C@H](Cl)C1

bond: length (Å)
C1-C2: 1.499
C2=O3: 1.204
C2-O4: 1.347
O4-C5: 1.440
C5-C6: 1.515
C6-C7: 1.524
C7-C8: 1.537
C8-N9: 1.456
N9-C10: 1.449
N9-C11: 1.450
C8-C12: 1.527
C12-Cl13: 1.788
C12-C14: 1.522
C14-C5: 1.516
C1-H15: 1.088
C1-H16: 1.088
C1-H17: 1.084
C5-H18: 1.091
C6-H19: 1.093
C6-H20: 1.089
C7-H21: 1.093
C7-H22: 1.090
C8-H23: 1.095
C10-H24: 1.089
C10-H25: 1.089
C10-H26: 1.101
C11-H27: 1.089
C11-H28: 1.099
C11-H29: 1.088
C12-H30: 1.090
C14-H31: 1.092
C14-H32: 1.089

angle: value (degrees)
C1-C2-O3: 125.5
C1-C2-O4: 110.8
O3-C2-O4: 123.8
C2-O4-C5: 115.9
O4-C5-C6: 110.9
O4-C5-C14: 106.4
C6-C5-C14: 111.2
C5-C6-C7: 109.3
C6-C7-C8: 111.8
C7-C8-N9: 115.0
C7-C8-C12: 108.5
N9-C8-C12: 112.3
C8-N9-C10: 112.5
C8-N9-C11: 115.0

CC(=O)O[C@@H]1CC[C@H](N(C)C)[C@@H](Cl)C1

bond: length (Å)
C1-C2: 1.500
C2=O3: 1.204
C2-O4: 1.346
O4-C5: 1.442
C5-C6: 1.517
C6-C7: 1.527
C7-C8: 1.528
C8-N9: 1.469
N9-C10: 1.457
N9-C11: 1.456
C8-C12: 1.536
C12-Cl13: 1.802
C12-C14: 1.519
C14-C5: 1.515
C1-H15: 1.084
C1-H16: 1.088
C1-H17: 1.088
C5-H18: 1.090
C6-H19: 1.092
C6-H20: 1.089
C7-H21: 1.091
C7-H22: 1.088
C8-H23: 1.102
C10-H24: 1.101
C10-H25: 1.088
C10-H26: 1.086
C11-H27: 1.088
C11-H28: 1.101
C11-H29: 1.086
C12-H30: 1.084
C14-H31: 1.089
C14-H32: 1.092

angle: value (degrees)
C1-C2-O3: 125.4
C1-C2-O4: 110.7
O3-C2-O4: 123.9
C2-O4-C5: 116.2
O4-C5-C6: 111.0
O4-C5-C14: 105.7
C6-C5-C14: 111.2
C5-C6-C7: 109.3
C6-C7-C8: 112.2
C7-C8-N9: 112.7
C7-C8-C12: 108.8
N9-C8-C12: 108.4
C8-N9-C10: 111.0
C8-N9-C11: 112.4

Sc1nnc(CSC2CCCCC2)s1

bond: length (Å)
S1-C2: 1.745
C2:N3: 1.301
N3:N4: 1.373
N4:C5: 1.298
C5-C6: 1.488
C6-S7: 1.811
S7-C8: 1.815
C8-C9: 1.526
C9-C10: 1.527
C10-C11: 1.525
C11-C12: 1.524
C12-C13: 1.527
C5:S14: 1.735
S14:C2: 1.727
C13-C8: 1.523
S1-H15: 1.339
C6-H16: 1.087
C6-H17: 1.089
C8-H18: 1.095
C9-H19: 1.094
C9-H20: 1.091
C10-H21: 1.091
C10-H22: 1.094
C11-H23: 1.094
C11-H24: 1.091
C12-H25: 1.091
C12-H26: 1.094
C13-H27: 1.094
C13-H28: 1.090

angle: value (degrees)
S1-C2-N3: 124.0
S1-C2-S14: 121.2
N3-C2-S14: 114.8
C2-N3-N4: 111.8
N3-N4-C5: 113.2
N4-C5-C6: 122.9
N4-C5-S14: 113.9
C6-C5-S14: 123.2
C5-C6-S7: 112.6
C6-S7-C8: 100.7
S7-C8-C9: 107.2
S7-C8-C13: 113.3
C9-C8-C13: 111.0
C8-C9-C10: 110.5